Calculated bonds broken and formed (isolated molecules, 298.15 K, bond dissociation enthalpies in kJ/mol, from a machine-learned potential, ±2 kJ/mol)

C=CC1C=C(c2ccc(OC)cc2)C1 + hydrogen chloride (Cl) → C=CC1C=C(c2ccc(OC)cc2)C1Cl + hydrogen ([H][H]); broken C-H in C=CC1C=C(c2ccc(OC)cc2)C1 383, Cl-H in hydrogen chloride (Cl) 431; formed C-Cl in C=CC1C=C(c2ccc(OC)cc2)C1Cl 324, H-H in hydrogen ([H][H]) 435; ΔH 814 - 759 = 55 kJ/mol

C=CC1C=CC1 + chlorine (ClCl) → ClC1C=CC1 + vinyl chloride (C=CCl); broken C-C in C=CC1C=CC1 385, Cl-Cl in chlorine (ClCl) 242; formed C-Cl in ClC1C=CC1 320, C-Cl in vinyl chloride (C=CCl) 396; ΔH 627 - 716 = -89 kJ/mol